# Computed conformers (gas phase, atoms numbered as in the SMILES, hydrogens last, ±0.4 kJ/mol)

## C=C/C=N\[C@@H]1CO1

conformer: shape | energy above the lowest (kJ/mol)
1: C1-C2-C3-N4 178°; C3-N4-C5-C6 100° | 0.0
2: C1-C2-C3-N4 -180°; C3-N4-C5-C6 -134° | 5.4
3: C1-C2-C3-N4 36°; C3-N4-C5-C6 -127° | 15.2
4: C1-C2-C3-N4 -38°; C3-N4-C5-C6 166° | 15.8
5: C1-C2-C3-N4 -26°; C3-N4-C5-C6 -72° | 23.0

## CSNC(=O)NCC(=O)O

1: C1-S2-N3-C4 83°; S2-N3-C4-O5 -174°; N3-C4-N6-C7 171°; C4-N6-C7-C8 79°; N6-C7-C8-O9 122°; hydrogen bond O10-H···O5 1.75 Å | 0.0
2: C1-S2-N3-C4 82°; S2-N3-C4-O5 -176°; N3-C4-N6-C7 174°; C4-N6-C7-C8 -177°; N6-C7-C8-O9 3° | 0.3
3: C1-S2-N3-C4 85°; S2-N3-C4-O5 -174°; N3-C4-N6-C7 -176°; C4-N6-C7-C8 -76°; N6-C7-C8-O9 -122°; hydrogen bond O10-H···O5 1.76 Å | 1.0
4: C1-S2-N3-C4 -84°; S2-N3-C4-O5 177°; N3-C4-N6-C7 -166°; C4-N6-C7-C8 78°; N6-C7-C8-O9 7° | 1.8
5: C1-S2-N3-C4 -69°; S2-N3-C4-O5 -1°; N3-C4-N6-C7 173°; C4-N6-C7-C8 -159°; N6-C7-C8-O9 7° | 12.9

## C=C[C@@H](C[C@H](C=C)c1ccncc1)C(=C)C

1: C1-C2-C3-C4 -5°; C2-C3-C4-C5 -177°; C3-C4-C5-C6 -177°; C4-C5-C6-C7 -3°; C4-C5-C8-C9 64° | 0.0
2: C1-C2-C3-C4 119°; C2-C3-C4-C5 -176°; C3-C4-C5-C6 178°; C4-C5-C6-C7 115°; C4-C5-C8-C9 -115° | 1.9
3: C1-C2-C3-C4 121°; C2-C3-C4-C5 -67°; C3-C4-C5-C6 -65°; C4-C5-C6-C7 119°; C4-C5-C8-C9 -129° | 3.0
4: C1-C2-C3-C4 121°; C2-C3-C4-C5 -68°; C3-C4-C5-C6 -66°; C4-C5-C6-C7 117°; C4-C5-C8-C9 56° | 5.2
5: C1-C2-C3-C4 -8°; C2-C3-C4-C5 -76°; C3-C4-C5-C6 -74°; C4-C5-C6-C7 -6°; C4-C5-C8-C9 -103° | 7.3

## C=C[C@H](C[C@H](C=C)C(=C)C)c1ccncc1

1: C1-C2-C3-C4 3°; C2-C3-C4-C5 176°; C3-C4-C5-C6 -64°; C4-C5-C6-C7 123°; C4-C5-C8-C9 16° | 0.0
2: C1-C2-C3-C4 -114°; C2-C3-C4-C5 179°; C3-C4-C5-C6 -63°; C4-C5-C6-C7 119°; C4-C5-C8-C9 15° | 0.1
3: C1-C2-C3-C4 12°; C2-C3-C4-C5 71°; C3-C4-C5-C6 -176°; C4-C5-C6-C7 -4°; C4-C5-C8-C9 -124° | 3.7
4: C1-C2-C3-C4 13°; C2-C3-C4-C5 69°; C3-C4-C5-C6 -179°; C4-C5-C6-C7 121°; C4-C5-C8-C9 -118° | 5.1

## CN(C[N+](=O)[O-])C(=O)CO

1: C1-N2-C3-N4 -77°; N2-C3-N4-O5 -2°; C1-N2-C7-O8 168°; N2-C7-C9-O10 -177°; C7-C9-O10-H18 -3°; hydrogen bond O10-H···O8 1.99 Å | 0.0
2: C1-N2-C3-N4 -77°; N2-C3-N4-O5 -12°; C1-N2-C7-O8 -8°; N2-C7-C9-O10 176°; C7-C9-O10-H18 4°; hydrogen bond O10-H···O8 1.97 Å | 4.2
3: C1-N2-C3-N4 78°; N2-C3-N4-O5 9°; C1-N2-C7-O8 8°; N2-C7-C9-O10 52°; C7-C9-O10-H18 60° | 13.2

## Fc1ccc([SiH2]OCCc2ccccc2)cc1

1: C4-C5-Si6-O7 48°; C5-Si6-O7-C8 53°; Si6-O7-C8-C9 -147°; O7-C8-C9-C10 64°; C8-C9-C10-C11 85° | 0.0
2: C4-C5-Si6-O7 108°; C5-Si6-O7-C8 132°; Si6-O7-C8-C9 -128°; O7-C8-C9-C10 63°; C8-C9-C10-C11 66° | 5.6
3: C4-C5-Si6-O7 -119°; C5-Si6-O7-C8 38°; Si6-O7-C8-C9 98°; O7-C8-C9-C10 -61°; C8-C9-C10-C11 111° | 6.2
4: C4-C5-Si6-O7 -47°; C5-Si6-O7-C8 -136°; Si6-O7-C8-C9 110°; O7-C8-C9-C10 -64°; C8-C9-C10-C11 93° | 9.1